# Computed geometry (gas phase, Å, at the energy minimum)

34
C12H16ClN3OSi
C -2.0950 -0.0242 3.1106
Si -0.5311 0.8865 2.6999
C -0.4342 0.1369 -0.0725
H 0.0994 3.1909 2.1116
C 0.7822 0.5919 3.9668
H 0.3662 0.2007 -4.9583
H 0.4597 0.9999 4.9269
C 1.5953 -0.7136 -0.0855
H 3.6131 -1.5063 0.0494
H -2.6480 -2.4592 -2.1694
C 2.7726 -1.3106 -0.6003
C 0.4793 -0.4581 -0.9315
C -0.6248 -0.5564 -3.2258
C -0.4775 0.4557 -4.3170
H -1.9007 -1.0918 3.2175
H -2.8595 0.1101 2.3470
C 1.6816 -1.3507 -2.7828
H 3.6781 -2.0657 -2.3646
H -2.4948 0.3406 4.0586
C -0.8227 2.6985 2.4221
H -0.2750 1.4378 -3.8889
C 0.5193 -0.7966 -2.3115
Cl -1.9898 0.7594 -0.3912
N 0.1166 0.2039 1.1624
O -1.7605 -2.1002 -2.1030
H -1.3854 0.4984 -4.9124
H -1.5801 2.8773 1.6603
C 2.7968 -1.6130 -1.9325
H 1.7526 -1.6199 -3.8285
H 1.7175 1.0696 3.6806
N 1.3752 -0.3186 1.1761
H 0.9767 -0.4723 4.0892
N -1.7461 -1.1683 -3.1527
H -1.1570 3.1674 3.3493

Structure: C/C(=N/O)c1cccc2nn([Si](C)(C)C)c(Cl)c12

14
C3H5F4NO
H -0.8226 -2.2795 0.7673
C 0.0743 -0.4887 0.0372
H -0.3078 -0.9741 -1.8744
F -2.1197 -1.2537 -0.3715
F 1.0313 1.7105 1.5612
C 0.6142 1.7984 0.2891
H 1.2483 -0.4955 -1.6088
H 0.8967 -0.5693 0.7470
O -0.3439 0.9204 0.0028
H -1.4925 -0.7767 1.4769
F 1.7135 1.6340 -0.4697
N 0.4636 -0.9969 -1.2229
F 0.1569 3.0198 0.0910
C -1.1122 -1.2487 0.5748

Structure: N[C@H](CF)OC(F)(F)F

30
C11H14N2O3
H -2.6731 2.1941 -1.2881
H -1.4582 2.6609 -3.4323
H 3.6316 -1.4642 5.7164
H 0.9392 -0.0609 2.7588
O 1.2162 -2.1341 0.4044
C 0.7748 -1.1765 1.0225
C -1.9821 1.5060 -0.8274
H -2.4720 2.1853 1.1342
N -1.3671 0.5820 -2.9940
C -0.2113 -0.2205 0.4293
C -1.2239 0.6213 -1.6153
H 0.6567 0.3552 -3.6079
C -0.3341 -0.0904 -3.7556
O 2.1140 -0.1135 4.6731
H -1.9919 1.5538 -4.7107
H -3.0204 1.8321 -3.3169
H 3.0372 -1.8693 2.3036
C -1.8641 1.5043 0.5549
C -1.9862 1.7219 -3.6376
H 1.7685 -2.7722 3.0948
O 3.4264 -1.9186 4.8897
N 1.1600 -0.9271 2.2991
H -0.9291 0.6464 2.2798
C 2.5350 -1.1554 4.2414
H -0.2805 -1.1421 -3.4826
C -0.3295 -0.2339 -0.9553
H -0.5887 -0.0352 -4.8101
C 2.1449 -1.7626 2.9239
C -0.9837 0.6461 1.2006
H 0.2914 -0.9329 -1.4927

Structure: CN(C)c1cccc(C(=O)NCC(=O)O)c1

21
C6H11N2OP
H 1.7896 3.4113 -1.2366
H 0.8258 -1.5157 -1.1742
C -0.9616 2.8894 -0.2128
H -1.3628 -2.9848 2.0602
H 1.0683 2.0021 -2.0455
H -1.1803 -0.0452 1.4697
H 2.5347 1.8201 -1.0537
H -1.7681 2.6770 0.4877
H 0.5250 -0.2252 1.8995
H -0.6875 -4.9622 0.2791
O 0.1817 0.4773 -0.0131
N 0.3691 -2.1283 -0.5242
C -0.1994 -0.3393 1.0885
H -0.7966 3.9676 -0.2158
C -0.2457 -1.7524 0.6154
P 0.5700 2.0536 0.3341
C -0.4502 -3.9134 0.2374
N 0.2536 -3.4418 -0.7864
C 1.5858 2.3440 -1.1487
C -0.7970 -2.8973 1.1501
H -1.2544 2.5633 -1.2108

Structure: CP(C)OCc1ccn[nH]1